Conformers of C=C[C@H](OC/C=C\B(O)O)c1ccncc1, calculated (gas phase, atoms numbered as in the SMILES, hydrogens last, from a machine-learned potential, ±0.004 eV)

conformer: shape | energy above the lowest (eV)
1: C1-C2-C3-O4 -121°; C2-C3-O4-C5 65°; C3-O4-C5-C6 63°; O4-C5-C6-C7 55°; C6-C7-B8-O9 -19°; hydrogen bond O9-H···O4 1.79 Å | 0.000
2: C1-C2-C3-O4 5°; C2-C3-O4-C5 175°; C3-O4-C5-C6 -62°; O4-C5-C6-C7 -58°; C6-C7-B8-O9 -158°; hydrogen bond O10-H···O4 1.80 Å | 0.002
3: C1-C2-C3-O4 -122°; C2-C3-O4-C5 70°; C3-O4-C5-C6 177°; O4-C5-C6-C7 179°; C6-C7-B8-O9 1° | 0.127
4: C1-C2-C3-O4 -125°; C2-C3-O4-C5 174°; C3-O4-C5-C6 -60°; O4-C5-C6-C7 134°; C6-C7-B8-O9 128° | 0.200
5: C1-C2-C3-O4 8°; C2-C3-O4-C5 83°; C3-O4-C5-C6 76°; O4-C5-C6-C7 -129°; C6-C7-B8-O9 0° | 0.285